Tautomers (computed, isolated molecules, 298.15 K, from a machine-learned potential, ±1.7 kJ/mol)

tautomer A,tautomer B,ΔH (A to B) (kJ/mol),ΔG (A to B) (kJ/mol),B at equilibrium (%)
O=Cc1ccccc1O,O=CC1C=CC=CC1=O,122.1,116.2,<1
O=Cc1ccccc1O,O=CC1=CC=CCC1=O,108.2,100.9,<1
NN1CCC(C(=O)O)C1,NN1CCC(=C(O)O)C1,103.0,97.3,<1
NC(=O)C(=Cc1cccnn1)C1CCCO1,N=C(O)C(=Cc1cccnn1)C1CCCO1,56.1,56.9,<1